Electron affinities of radicals, computed (gas phase, 298.15 K, from a machine-learned potential, ±3 kJ/mol):

radical	anion	electron affinity (kJ/mol)
[C]#Cc1ccc2ccc([N+](=O)[O-])nc2c1	[C-]#Cc1ccc2ccc([N+](=O)[O-])nc2c1	362.4